Cube of single atoms of C, H and S, C6H6S6, calculated

Start (Å):
H (1.32, 0.00, -0.11); S (2.82, -0.00, -0.06); C (2.86, 1.33, 0.05); C (2.96, 2.64, -0.01); H (1.90, 2.86, 0.02); C (0.60, 2.97, -0.03); S (-0.09, 2.13, -0.01); S (0.02, 0.07, 2.22); S (2.09, 0.02, 2.88); H (2.97, 0.44, 2.88); H (2.90, 1.82, 2.90); C (2.64, 2.91, 3.00); S (1.21, 2.96, 3.00); H (0.01, 2.77, 2.91); S (0.04, 1.41, 2.92); C (2.91, 0.04, 1.47); H (2.96, 2.89, 1.40); C (0.03, 2.89, 1.54)

Relaxed: C3H3S2, H2S2, C2HS and CS
Energy released: 5068 kJ/mol, ±2%

Relaxed positions (Å):
H 1.18 0.96 2.62
S 3.27 -0.32 0.56
C 3.36 1.20 -0.16
C 3.45 2.27 -0.73
H 0.95 2.55 -0.22
C -0.00 3.01 -0.04
S -1.54 2.93 -0.79
S 0.05 0.43 2.13
S 3.36 -1.17 3.36
H 4.56 -1.18 3.95
H 4.00 1.06 2.44
C 2.52 3.24 3.08
S 1.28 4.10 3.35
H -1.43 2.55 2.46
S -1.30 1.47 3.26
C 3.69 0.06 2.19
H 3.56 3.20 -1.23
C -0.77 3.81 0.70

Heart of single atoms of H and Li, H11Li9

Start (Å):
Li 0.12 1.76 -0.00
Li 0.69 3.07 -0.02
H 2.16 3.86 0.08
H 3.70 3.79 -0.11
H 4.87 2.75 -0.03
Li 5.17 1.24 -0.04
H 4.76 -0.17 0.11
H 3.82 -1.54 -0.05
Li 2.71 -2.57 0.08
Li 1.38 -3.64 0.05
Li 0.34 -4.99 0.00
Li -1.33 -3.71 0.01
Li -2.58 -2.52 -0.09
H -3.88 -1.53 -0.10
Li -4.94 -0.15 -0.05
H -5.41 1.20 0.03
H -4.95 2.79 0.04
H -3.70 3.78 0.02
H -2.07 3.87 -0.00
H -0.82 3.10 0.01

Relaxed: H5Li9 and 3 H2
Energy released: 2260 kJ/mol, ±2%

Relaxed positions (Å):
Li (-0.45, -0.68, -0.18); Li (0.65, 2.13, -0.29); H (2.11, 2.92, -0.32); H (5.32, 3.37, -0.22); H (4.77, 3.88, -0.24); Li (3.62, 2.14, -0.28); H (1.33, -1.22, -0.10); H (4.12, 0.53, -0.20); Li (3.00, -0.71, -0.13); Li (0.98, -2.97, -0.04); Li (0.82, -5.80, -0.07); Li (-1.66, -3.78, -0.09); Li (-3.40, -1.36, -0.29); H (-3.88, 0.29, -0.30); Li (-2.56, 1.31, -0.10); H (-3.82, 3.30, -0.38); H (-4.23, 2.68, -0.49); H (-2.66, 1.84, 2.02); H (-3.23, 1.38, 1.86); H (-0.79, 1.16, -0.22)

Heated to 2200 K, 1.5 ps at each temperature: H2Li5, HLi2, 2 HLi and 3 H2

Ladder of single atoms of H and N, H11N5

Start (Å):
H 0.00 0.92 0.02
H 0.01 1.82 -0.10
N -0.02 2.75 0.04
H 0.02 3.58 0.02
N -0.01 4.53 0.06
N -0.11 5.39 -0.01
H 1.89 0.01 0.01
N 1.93 0.89 0.01
H 1.90 1.78 0.03
H 1.93 2.72 0.02
N 1.88 3.61 -0.05
H 1.85 4.59 -0.13
H 1.87 5.38 0.07
H 0.88 1.05 -0.04
H 0.96 2.75 0.07
H 0.90 4.65 -0.12

Relaxed: 2 H3N, H2N, N2, H2 and H
Energy released: 910 kcal/mol, ±2%

Heated to 2200 K, 1.5 ps at each temperature: 3 H3N, N2 (nitrogen) and H2 (hydrogen)

Pair of linked rings of single atoms of Be and O, Be12O12

Start (Å):
O (2.71, -0.01, -0.07); Be (2.45, 1.39, 0.08); O (1.33, 2.25, 0.05); Be (-0.13, 2.65, -0.08); O (-1.33, 2.46, -0.08); Be (-2.34, 1.40, 0.05); O (-2.70, 0.00, -0.06); Be (-2.32, -1.27, -0.09); O (-1.48, -2.46, -0.01); Be (-0.03, -2.72, -0.11); O (1.30, -2.17, -0.05); Be (2.29, -1.48, -0.12); O (5.67, -0.06, -0.05); Be (5.07, -0.03, 1.36); O (4.12, -0.07, 2.28); Be (2.79, -0.01, 2.64); O (1.40, -0.04, 2.40); Be (0.55, -0.07, 1.18); O (0.18, -0.03, 0.02); Be (0.54, 0.03, -1.39); O (1.40, 0.03, -2.35); Be (2.88, -0.11, -2.69); O (4.17, -0.01, -2.30); Be (5.04, -0.04, -1.36)

Relaxed: 2 Be6O6
Energy released: 723 kJ/mol, ±2%

Heated to 2200 K, 1.5 ps at each temperature: Be12O12

Table of single atoms of C, H, N and O, C6H5N5O5

Start (Å):
C (-2.75, -1.72, -0.00); O (-0.11, -1.69, -0.03); H (1.17, -1.69, -0.02); C (2.41, -1.77, -0.04); N (2.59, -0.68, -0.03); O (2.46, 0.43, -0.04); H (2.63, 1.81, -0.11); C (1.32, 1.74, -0.04); N (0.15, 1.73, 0.01); O (-1.12, 1.63, -0.01); H (-2.31, 1.78, -0.03); C (-2.67, 0.75, 0.02); N (-2.56, -0.52, -0.04); O (-2.65, -1.68, -1.26); H (-2.58, -1.72, -2.63); C (-2.57, 1.73, -1.26); N (-2.53, 1.76, -2.43); O (2.58, -1.74, -1.31); H (2.59, -1.81, -2.62); C (2.62, 1.68, -1.20); N (2.54, 1.63, -2.57)

Relaxed: C3H2N2O, 2 CHNO2 and CHN
Energy released: 36.6 eV, ±2%

Tree of single atoms of F and Li, Li6F6

Start (Å):
F (0.05, 0.11, 0.02); Li (0.06, 1.58, -0.01); F (0.01, 3.05, -0.06); Li (0.03, 4.65, 0.02); F (-0.17, 6.28, -0.02); Li (0.02, 7.89, -0.10); F (-3.35, 3.31, -0.01); Li (-1.70, 2.89, 0.12); F (1.69, 2.83, 0.04); Li (3.39, 3.30, 0.01); F (-2.17, 6.17, -0.01); Li (2.20, 6.20, -0.02)

Relaxed: Li6F6
Energy released: 381 kcal/mol, ±2%